**Tautomers (calculated, isolated molecules, 298.15 K, ±0.4 kcal/mol)**

tautomer A: tautomer B; ΔH (A to B) (kcal/mol); ΔG (A to B) (kcal/mol)
CC(=O)CC(O)[N+](=O)[O-]: C=C(O)CC(O)=[N+]([O-])O; 21.2; 21.8
CC(=O)CC(O)[N+](=O)[O-]: C=C(O)C=C(O)[NH+]([O-])O; 37.9; 38.2
CC(=O)CC(O)[N+](=O)[O-]: C=C(O)CC(=O)[NH+]([O-])O; 28.1; 29.3
CC(=O)CC(O)[N+](=O)[O-]: CC(O)=CC(O)[N+](=O)[O-]; 8.6; 8.9